# Conformers (computed, isolated molecules, atoms numbered as in the SMILES, hydrogens last, ±0.4 kJ/mol)

## C=C/C=C/C=N\N(C)C

| conformer | shape | relative energy (kJ/mol) |
| --- | --- | --- |
| 1 | C1-C2-C3-C4 179°; C3-C4-C5-N6 174°; C5-N6-N7-C8 162° | 0.00 |
| 2 | C1-C2-C3-C4 -27°; C3-C4-C5-N6 -173°; C5-N6-N7-C8 -162° | 12.53 |
| 3 | C1-C2-C3-C4 -179°; C3-C4-C5-N6 10°; C5-N6-N7-C8 -167° | 13.08 |

## C=C/C=C\C=N/N(C)C

| conformer | shape | relative energy (kJ/mol) |
| --- | --- | --- |
| 1 | C1-C2-C3-C4 -180°; C3-C4-C5-N6 -169°; C5-N6-N7-C8 77° | 0.00 |
| 2 | C1-C2-C3-C4 -37°; C3-C4-C5-N6 166°; C5-N6-N7-C8 166° | 9.48 |

## C=C/C=C\C=N/O

| conformer | shape | relative energy (kJ/mol) |
| --- | --- | --- |
| 1 | C1-C2-C3-C4 180°; C3-C4-C5-N6 -179°; C5-N6-O7-H14 -180° | 0.00 |
| 2 | C1-C2-C3-C4 41°; C3-C4-C5-N6 -170°; C5-N6-O7-H14 -179° | 11.66 |
| 3 | C1-C2-C3-C4 -179°; C3-C4-C5-N6 -55°; C5-N6-O7-H14 -177° | 16.78 |

## C=C/C=C\C=N\O

| conformer | shape | relative energy (kJ/mol) |
| --- | --- | --- |
| 1 | C1-C2-C3-C4 180°; C3-C4-C5-N6 180°; C5-N6-O7-H14 -180° | 0.00 |
| 2 | C1-C2-C3-C4 179°; C3-C4-C5-N6 -3°; C5-N6-O7-H14 180° | 11.49 |
| 3 | C1-C2-C3-C4 -43°; C3-C4-C5-N6 175°; C5-N6-O7-H14 180° | 12.44 |